Computed positions (Å), relaxed molecules. Atoms in no particular order

atom  x (Å)   y (Å)   z (Å)
O1    -1.670  -1.387  -2.156
H2    1.993   1.078   -0.071
H3    -1.040  1.493   0.061
C4    -0.121  1.268   -0.480
C5    0.856   -0.484  0.841
C6    1.046   0.987   0.458
H7    1.750   -0.952  1.236
O8    -1.330  -0.532  1.670
C9    0.304   -1.136  -0.415
H10   0.080   2.070   -1.184
H11   1.069   1.643   1.325
N12   -0.243  -0.011  -1.179
H13   -0.470  -1.868  -0.209
N14   -1.417  -0.232  -1.853
N15   -0.143  -0.540  1.963
O16   0.307   -0.537  3.096
H17   1.105   -1.617  -0.975
O18   -2.079  0.755   -2.127

Bonds of each atom but hydrogen, with their lengths:
O1: N14 1.221
C4: H3 1.090, C6 1.523, H10 1.086, N12 1.463
C5: C6 1.532, H7 1.084, C9 1.519, N15 1.503
C6: H2 1.089, C4 1.523, C5 1.532, H11 1.087
O8: N15 1.223
C9: C5 1.519, N12 1.466, H13 1.085, H17 1.089
N12: C4 1.463, C9 1.466, N14 1.372
N14: O1 1.221, N12 1.372, O18 1.220
N15: C5 1.503, O8 1.223, O16 1.219
O16: N15 1.219
O18: N14 1.220

Double bonds: O1=N14, O8=N15

SMILES: O=[N+]([O-])[C@@H]1CCN([N+](=O)[O-])C1

Atoms in the order of the SMILES: O8, N15, O16, C5, C6, C4, N12, N14, O1, O18, C9

---

atom  x (Å)   y (Å)   z (Å)
C1    -2.183  0.520   -0.284
H2    -2.457  -2.181  -0.123
C3    0.108   0.104   0.660
O4    -1.685  1.583   -1.076
H5    -0.186  -2.209  1.933
H6    3.672   -0.305  -1.194
H7    0.005   -0.169  1.711
H8    1.426   -1.419  -0.091
B9    1.864   0.376   -1.266
H10   -3.524  2.256   -1.742
C11   -1.058  -0.489  -0.135
C12   -1.066  -2.518  1.387
H13   2.649   0.877   1.526
C14   -1.583  -1.795  0.395
H15   0.155   1.319   -1.629
H16   -2.903  3.053   -0.278
H17   0.047   1.194   0.621
H18   3.402   -2.063  1.115
H19   -0.719  -0.689  -1.160
H20   4.242   -0.818  2.195
C21   -2.624  2.623   -1.243
H22   -3.055  0.071   -0.775
O23   3.111   0.197   -1.789
H24   -2.156  3.386   -1.858
C25   2.567   -0.125  1.113
C26   1.471   -0.342  0.115
H27   -2.499  0.897   0.696
C28   3.453   -1.049  1.493
O29   1.040   1.176   -1.985
H30   -1.513  -3.461  1.669

Bonds of each atom but hydrogen, with their lengths:
C1: O4 1.416, C11 1.519, H22 1.097, H27 1.097
C3: H7 1.091, C11 1.531, H17 1.092, C26 1.534
O4: C1 1.416, C21 1.411
B9: O23 1.364, C26 1.605, O29 1.355
C11: C1 1.519, C3 1.531, C14 1.504, H19 1.098
C12: H5 1.081, C14 1.332, H30 1.081
C14: H2 1.087, C11 1.504, C12 1.332
C21: O4 1.411, H10 1.093, H16 1.093, H24 1.086
O23: H6 0.960, B9 1.364
C25: H13 1.087, C26 1.498, C28 1.335
C26: C3 1.534, H8 1.097, B9 1.605, C25 1.498
C28: H18 1.083, H20 1.081, C25 1.335
O29: B9 1.355, H15 0.965

Double bonds: C12=C14, C25=C28

SMILES: C=C[C@@H](COC)C[C@H](C=C)B(O)O

Atoms in the order of the SMILES: C12, C14, C11, C1, O4, C21, C3, C26, C25, C28, B9, O23, O29

---

atom  x (Å)   y (Å)   z (Å)
O1    -0.091  1.602   1.753
O2    1.953   0.766   -2.155
C3    -1.090  -1.363  0.207
H4    -1.968  -1.934  -0.076
H5    -0.076  -2.886  1.265
O6    0.688   -1.149  1.915
H7    0.402   -0.256  2.152
H8    2.100   1.179   -3.017
C9    -0.773  -0.335  -0.582
H10   -0.481  2.637   0.071
C11   -0.428  -1.871  1.454
C12   0.387   0.624   -0.382
C13   -0.094  1.726   0.551
H14   -1.411  -0.112  -1.428
C15   0.768   1.215   -1.713
H16   1.227   0.113   0.079
O17   0.084   1.995   -2.324
H18   -1.198  -1.951  2.231

Bonds of each atom but hydrogen, with their lengths:
O1: C13 1.208
O2: H8 0.967, C15 1.342
C3: H4 1.085, C9 1.334, C11 1.500
O6: H7 0.967, C11 1.407
C9: C3 1.334, C12 1.518, H14 1.083
C11: C3 1.500, H5 1.091, O6 1.407, H18 1.097
C12: C9 1.518, C13 1.522, C15 1.505, H16 1.086
C13: O1 1.208, H10 1.100, C12 1.522
C15: O2 1.342, C12 1.505, O17 1.204
O17: C15 1.204

Double bonds: O1=C13, C3=C9, C15=O17

SMILES: O=C[C@@H](/C=C\CO)C(=O)O

Atoms in the order of the SMILES: O1, C13, C12, C9, C3, C11, O6, C15, O17, O2

---

atom  x (Å)   y (Å)   z (Å)
C1    0.838   0.234   0.854
H2    -2.161  -0.835  -2.363
C3    1.542   2.423   1.538
C4    -0.444  -0.747  -0.986
C5    -0.109  -0.564  0.444
H6    -0.686  -1.131  1.165
H7    2.808   0.689   1.373
O8    -0.761  -2.087  -1.367
N9    1.364   3.542   1.775
H10   0.177   -0.211  -1.691
C11   -1.805  -1.114  -1.381
C12   1.794   1.043   1.250
H13   -2.559  -1.242  -0.614

Bonds of each atom but hydrogen, with their lengths:
C1: C5 1.304, C12 1.313
C3: N9 1.158, C12 1.432
C4: C5 1.480, O8 1.429, H10 1.082, C11 1.464
C5: C1 1.304, C4 1.480, H6 1.084
O8: C4 1.429, C11 1.427
N9: C3 1.158
C11: H2 1.081, C4 1.464, O8 1.427, H13 1.083
C12: C1 1.313, C3 1.432, H7 1.081

Double bonds: C1=C5, C1=C12
Triple bond: C3#N9

SMILES: N#CC=C=C[C@@H]1CO1

Atoms in the order of the SMILES: N9, C3, C12, C1, C5, C4, C11, O8

---

atom  x (Å)   y (Å)   z (Å)
H1    0.110   -1.300  -1.866
C2    0.265   1.163   0.300
H3    2.822   -0.574  1.829
C4    0.922   0.378   1.399
O5    -2.868  -0.930  -0.500
H6    -0.366  1.099   -1.795
H7    -2.450  -0.255  0.071
H8    0.930   0.990   2.302
H9    2.951   0.850   0.801
O10   -2.217  -2.201  -2.199
H11   0.318   -0.498  1.631
C12   -1.938  -1.422  -1.329
N13   -1.202  1.126   0.220
H14   -0.195  -1.473  -0.140
H15   2.342   -0.660  0.136
H16   -1.576  2.023   -0.063
C17   -0.517  -0.958  -1.047
H18   0.718   2.129   0.104
C19   2.341   -0.026  1.021
C20   -0.392  0.535   -0.872

Bonds of each atom but hydrogen, with their lengths:
C2: C4 1.502, N13 1.470, H18 1.085, C20 1.483
C4: C2 1.502, H8 1.091, H11 1.089, C19 1.523
O5: H7 0.978, C12 1.339
O10: C12 1.201
C12: O5 1.339, O10 1.201, C17 1.521
N13: C2 1.470, H16 1.012, C20 1.483
C17: H1 1.087, C12 1.521, H14 1.092, C20 1.508
C19: H3 1.088, C4 1.523, H9 1.090, H15 1.089
C20: C2 1.483, H6 1.082, N13 1.483, C17 1.508

Double bond: O10=C12

SMILES: CC[C@@H]1N[C@@H]1CC(=O)O

Atoms in the order of the SMILES: C19, C4, C2, N13, C20, C17, C12, O10, O5

---

atom  x (Å)   y (Å)   z (Å)
O1    3.819   0.567   -3.042
H2    -2.087  0.146   1.920
C3    2.635   1.346   0.132
H4    -0.742  1.746   0.638
O5    2.415   2.670   0.598
C6    -3.067  -2.101  2.408
H7    -3.562  -2.996  2.766
C8    3.046   0.849   -2.217
C9    -1.584  -0.186  1.025
C10   -0.259  -0.986  -1.282
C11   2.172   1.157   -1.284
H12   -2.365  -1.747  3.165
H13   -1.102  -2.928  -0.894
C14   -0.820  0.723   0.292
H15   3.684   1.060   0.234
C16   -0.153  0.345   -0.865
C17   0.704   1.325   -1.622
C18   -1.680  -1.503  0.591
C19   -1.013  -1.901  -0.571
H20   -3.811  -1.327  2.214
H21   0.402   2.341   -1.365
H22   0.557   1.204   -2.696
O23   -2.394  -2.473  1.221
H24   2.044   0.713   0.791
H25   2.898   3.266   0.021
H26   0.260   -1.308  -2.177

Bonds of each atom but hydrogen, with their lengths:
O1: C8 1.165
C3: O5 1.421, C11 1.502, H15 1.092, H24 1.088
O5: C3 1.421, H25 0.960
C6: H7 1.084, H12 1.091, H20 1.091, O23 1.414
C8: O1 1.165, C11 1.315
C9: H2 1.079, C14 1.395, C18 1.390
C10: C16 1.399, C19 1.382, H26 1.084
C11: C3 1.502, C8 1.315, C17 1.516
C14: H4 1.083, C9 1.395, C16 1.388
C16: C10 1.399, C14 1.388, C17 1.506
C17: C11 1.516, C16 1.506, H21 1.091, H22 1.091
C18: C9 1.390, C19 1.398, O23 1.359
C19: C10 1.382, H13 1.080, C18 1.398
O23: C6 1.414, C18 1.359

Double bonds: O1=C8, C8=C11
Aromatic bonds: C9:C14, C9:C18, C10:C16, C10:C19, C14:C16, C18:C19

SMILES: COc1ccc(CC(=C=O)CO)cc1

Atoms in the order of the SMILES: C6, O23, C18, C19, C10, C16, C17, C11, C8, O1, C3, O5, C14, C9